Computed bond dissociation enthalpies (gas phase, 298.15 K, ±0.4 kcal/mol)

OC1COC(F)C1

bond,radicals formed,bond dissociation enthalpy (kcal/mol)
C-O,hydroxyl radical ([OH]) + FC1C[CH]CO1,95.0
C-H,OC1[CH]OC(F)C1 + hydrogen atom ([H]),96.2
C-H,O[C]1COC(F)C1 + hydrogen atom ([H]),97.7
C-H,OC1CO[C](F)C1 + hydrogen atom ([H]),101.3
C-H,OC1[CH]C(F)OC1 + hydrogen atom ([H]),101.9
O-H,[O]C1COC(F)C1 + hydrogen atom ([H]),107.6
C-F,OC1C[CH]OC1 + fluorine atom ([F]),117.8

OC1COC(O)C1

bond,radicals formed,bond dissociation enthalpy (kcal/mol)
C-H,OC1[CH]OC(O)C1 + hydrogen atom ([H]),94.8
C-O,hydroxyl radical ([OH]) + OC1C[CH]CO1,95.9
C-H,O[C]1CC(O)CO1 + hydrogen atom ([H]),97.6
C-H,O[C]1COC(O)C1 + hydrogen atom ([H]),98.4
C-O,OC1C[CH]OC1 + hydroxyl radical ([OH]),99.9
C-H,OC1[CH]C(O)OC1 + hydrogen atom ([H]),102.6
O-H,[O]C1COC(O)C1 + hydrogen atom ([H]),107.3
O-H,[O]C1CC(O)CO1 + hydrogen atom ([H]),107.4